## Tautomeric equilibria (computed, gas phase, 298.15 K, ±1 to 4 kJ/mol)

tautomer A	tautomer B	ΔH (A to B) (kJ/mol)	ΔG (A to B) (kJ/mol)
CC=C(O)N(C)CF	CCC(=O)N(C)CF	-95.7	-97.5
C=CC(COC(N)(N)C1CC1)Sc1ccnnc1CCC(=N)O	C=CC(COC(N)(N)C1CC1)Sc1ccnnc1CCC(N)=O	-49.6	-54.5
C=CC(COC(N)(N)C1CC1)Sc1ccnnc1CC=C(N)O	C=CC(COC(N)(N)C1CC1)Sc1ccnnc1CCC(N)=O	-105.6	-104.4
CC(C=CO)C(F)F	CC(CC=O)C(F)F	-37.7	-37.2
CC=C1NC(C(C)(C)C)=CO1	CCc1nc(C(C)(C)C)co1	-107.6	-105.8
O=C(Nc1cccc(Cl)c1)c1nc[nH]n1	O=C(Nc1cccc(Cl)c1)c1nnc[nH]1	2.8	3.0
OC(Nc1cccc(Cl)c1)=C1N=CN=N1	O=C(Nc1cccc(Cl)c1)c1nnc[nH]1	-89.4	-90.4
OC(=Nc1cccc(Cl)c1)c1nnc[nH]1	O=C(Nc1cccc(Cl)c1)c1nnc[nH]1	-54.1	-54.6
OC(=Nc1cccc(Cl)c1)c1ncn[nH]1	O=C(Nc1cccc(Cl)c1)c1nnc[nH]1	-34.0	-34.4
CCCOC(O)=NCCO	CCCOC(=O)NCCO	-77.8	-79.9
C=C(O)NC	CN=C(C)O	-46.2	-50.7
CNC(C)=O (N-methylacetamide)	CN=C(C)O	54.1	56.4
C=C(O)c1ccc(OC)nn1	COc1ccc(C(C)=O)nn1	-37.2	-40.9